# Calculated conformers (gas phase, atoms numbered as in the SMILES, hydrogens last, from a machine-learned potential, ±0.4 kJ/mol)

## CO[C@@H]1O[C@@H]2CS[C@@H]3CCCO[C@@H]3[C@H]2[C@H]1C(N)=O

conformer: shape | ΔE (kJ/mol)
1: C1-O2-C3-O4 -155°; C14-C15-C16-N17 -80°; C15-C16-N17-H36 19°; O4 on C5 equatorial; C9 on C8 axial; O12 on C13 equatorial; C15 on C14 equatorial; S7 on C8 equatorial; C14 on C13 axial; hydrogen bond N17-H···O12 2.10 Å | 0.0
2: C1-O2-C3-O4 -64°; C14-C15-C16-N17 75°; C15-C16-N17-H36 11°; O4 on C5 equatorial; C9 on C8 axial; O12 on C13 equatorial; C15 on C14 equatorial; S7 on C8 equatorial; C14 on C13 axial; hydrogen bond N17-H···O4 2.25 Å | 8.1
3: C1-O2-C3-O4 -62°; C14-C15-C16-N17 -153°; C15-C16-N17-H36 4° | 14.7
4: C1-O2-C3-O4 -64°; C14-C15-C16-N17 -92°; C15-C16-N17-H36 14° | 21.5

## CO[C@@H]1O[C@H]2CS[C@@H]3CCCO[C@@H]3[C@H]2[C@H]1C(N)=O

1: C1-O2-C3-O4 -66°; C14-C15-C16-N17 153°; C15-C16-N17-H36 169°; hydrogen bond N17-H···O2 2.09 Å | 0.0
2: C1-O2-C3-O4 -67°; C14-C15-C16-N17 -91°; C15-C16-N17-H36 -178° | 2.7
3: C1-O2-C3-O4 -72°; C14-C15-C16-N17 -43°; C15-C16-N17-H36 28°; hydrogen bond N17-H···O12 2.13 Å | 8.0
4: C1-O2-C3-O4 -66°; C14-C15-C16-N17 96°; C15-C16-N17-H36 -29° | 11.7

## CO[C@@H]1OC[C@@H](C(=O)[C@@]2(C#N)CCO[C@@H]2NO)[C@@H]1OC

1: C1-O2-C3-O4 -67°; C5-C6-C7-O8 65°; C6-C7-C9-C10 49°; O14-C15-N16-O17 96°; C15-N16-O17-H34 101°; hydrogen bond O17-H···O19 2.04 Å | 0.0
2: C1-O2-C3-O4 -66°; C5-C6-C7-O8 66°; C6-C7-C9-C10 47°; O14-C15-N16-O17 -77°; C15-N16-O17-H34 105°; hydrogen bond N16-H···O19 2.06 Å | 7.2
3: C1-O2-C3-O4 -67°; C5-C6-C7-O8 16°; C6-C7-C9-C10 15°; O14-C15-N16-O17 58°; C15-N16-O17-H34 -53° | 9.6
4: C1-O2-C3-O4 -67°; C5-C6-C7-O8 116°; C6-C7-C9-C10 -21°; O14-C15-N16-O17 153°; C15-N16-O17-H34 116° | 11.2
5: C1-O2-C3-O4 -151°; C5-C6-C7-O8 99°; C6-C7-C9-C10 19°; O14-C15-N16-O17 71°; C15-N16-O17-H34 128° | 15.1

## CO[C@@H]1OC[C@@H](C(=O)[C@@]2(C#N)CCO[C@@H]2NO)[C@H]1OC

1: C1-O2-C3-O4 -64°; C5-C6-C7-O8 174°; C6-C7-C9-C10 -50°; O14-C15-N16-O17 -61°; C15-N16-O17-H34 -124° | 0.0
2: C1-O2-C3-O4 -67°; C5-C6-C7-O8 1°; C6-C7-C9-C10 -7°; O14-C15-N16-O17 -69°; C15-N16-O17-H34 101° | 7.6
3: C1-O2-C3-O4 -160°; C5-C6-C7-O8 -3°; C6-C7-C9-C10 19°; O14-C15-N16-O17 -49°; C15-N16-O17-H34 48°; hydrogen bond O17-H···O14 2.13 Å | 7.9
4: C1-O2-C3-O4 -64°; C5-C6-C7-O8 140°; C6-C7-C9-C10 -4°; O14-C15-N16-O17 -171°; C15-N16-O17-H34 -122° | 11.9
5: C1-O2-C3-O4 -66°; C5-C6-C7-O8 -141°; C6-C7-C9-C10 37°; O14-C15-N16-O17 154°; C15-N16-O17-H34 108° | 14.4

## CO[C@@H]1OC[C@@H](C(=O)[C@]2(C#N)CCO[C@@H]2NO)[C@@H]1OC

1: C1-O2-C3-O4 -67°; C5-C6-C7-O8 68°; C6-C7-C9-C10 137°; O14-C15-N16-O17 -55°; C15-N16-O17-H34 -131°; hydrogen bond O17-H···O19 1.80 Å | 0.0
2: C1-O2-C3-O4 -66°; C5-C6-C7-O8 -11°; C6-C7-C9-C10 -69°; O14-C15-N16-O17 68°; C15-N16-O17-H34 121° | 9.1
3: C1-O2-C3-O4 -67°; C5-C6-C7-O8 -18°; C6-C7-C9-C10 -56°; O14-C15-N16-O17 82°; C15-N16-O17-H34 -108°; hydrogen bond N16-H···O19 2.01 Å | 11.5
4: C1-O2-C3-O4 -68°; C5-C6-C7-O8 112°; C6-C7-C9-C10 107°; O14-C15-N16-O17 -77°; C15-N16-O17-H34 115° | 11.9
5: C1-O2-C3-O4 -68°; C5-C6-C7-O8 56°; C6-C7-C9-C10 -49°; O14-C15-N16-O17 66°; C15-N16-O17-H34 126° | 13.3

## CO[C@@H]1OC[C@@H](CC(=O)c2c[nH]cn2)[C@@H]1OC

1: C1-O2-C3-O4 -66°; C5-C6-C7-C8 170°; C6-C7-C8-O9 -103°; C7-C8-C10-C11 -174°; C6-C15-O16-C17 169° | 0.0
2: C1-O2-C3-O4 -65°; C5-C6-C7-C8 171°; C6-C7-C8-O9 -105°; C7-C8-C10-C11 -175°; C6-C15-O16-C17 172° | 0.1
3: C1-O2-C3-O4 -66°; C5-C6-C7-C8 -176°; C6-C7-C8-O9 83°; C7-C8-C10-C11 178°; C6-C15-O16-C17 174° | 0.3
4: C1-O2-C3-O4 -65°; C5-C6-C7-C8 -61°; C6-C7-C8-O9 96°; C7-C8-C10-C11 174°; C6-C15-O16-C17 180° | 2.9
5: C1-O2-C3-O4 -67°; C5-C6-C7-C8 59°; C6-C7-C8-O9 81°; C7-C8-C10-C11 178°; C6-C15-O16-C17 165° | 5.6